Relaxed molecules: computed positions (bohr); atoms in the order of the SMILES, hydrogens last

C1: at (-1.068, -7.621, -0.740)
C2: at (-1.181, -5.159, -0.159)
C3: at (0.837, -3.439, -0.860)
C4: at (0.951, -0.918, -0.426)
B5: at (3.338, 0.583, -1.366)
O6: at (3.890, 3.010, -0.752)
O7: at (5.007, -0.691, -2.869)
C8: at (-1.151, 0.370, 0.920)
O9: at (-2.088, -0.439, 2.858)
C10: at (-2.206, 2.795, -0.225)
C11: at (-2.236, 4.885, 1.719)
O12: at (0.346, 5.506, 2.228)
H13: at (0.542, -8.394, -1.735)
H14: at (-2.564, -8.908, -0.223)
H15: at (-2.782, -4.418, 0.870)
H16: at (2.396, -4.278, -1.895)
H17: at (2.740, 3.864, 0.384)
H18: at (6.444, 0.345, -3.256)
H19: at (-4.139, 2.380, -0.810)
H20: at (-1.150, 3.381, -1.891)
H21: at (-3.229, 6.543, 1.001)
H22: at (-3.163, 4.211, 3.430)
H23: at (0.465, 6.391, 3.802)

Bonds of each atom but hydrogen, with their lengths:
C1: C2 2.532, H13 2.044, H14 2.040
C2: C1 2.532, C3 2.743, H15 2.042
C3: C2 2.743, C4 2.561, H16 2.051
C4: C3 2.561, B5 2.972, C8 2.809
B5: C4 2.972, O6 2.564, O7 2.582
O6: B5 2.564, H17 1.828
O7: B5 2.582, H18 1.813
C8: C4 2.809, O9 2.300, C10 2.882
O9: C8 2.300
C10: C8 2.882, C11 2.854, H19 2.062, H20 2.058
C11: C10 2.854, O12 2.704, H21 2.062, H22 2.059
O12: C11 2.704, H23 1.810

Double bonds: C1=C2, C3=C4, C8=O9

SMILES: C=C/C=C(/B(O)O)C(=O)CCO


C1: at (2.796, 2.946, -3.988)
C2: at (2.798, 2.621, -1.468)
C3: at (0.123, 2.356, -0.527)
C4: at (-0.349, -0.024, 0.980)
C5: at (-1.231, 0.089, 3.455)
C6: at (-1.654, -2.113, 4.832)
C7: at (-1.195, -4.454, 3.740)
C8: at (-0.315, -4.584, 1.263)
C9: at (0.104, -2.386, -0.106)
C10: at (-1.386, 2.537, -2.936)
C11: at (0.179, 2.895, -4.905)
H12: at (4.438, 3.205, -5.169)
H13: at (4.424, 2.549, -0.239)
H14: at (-0.331, 3.982, 0.674)
H15: at (-1.588, 1.912, 4.312)
H16: at (-2.337, -1.994, 6.754)
H17: at (-1.520, -6.166, 4.806)
H18: at (0.044, -6.400, 0.399)
H19: at (0.788, -2.483, -2.031)
H20: at (-3.418, 2.396, -2.990)
H21: at (-0.373, 3.112, -6.857)

Bonds of each atom but hydrogen, with their lengths:
C1: C2 2.541, C11 2.773, H12 2.039
C2: C1 2.541, C3 2.848, H13 2.039
C3: C2 2.848, C4 2.856, C10 2.848, H14 2.072
C4: C3 2.856, C5 2.630, C9 2.639
C5: C4 2.630, C6 2.631, H15 2.046
C6: C5 2.631, C7 2.624, H16 2.043
C7: C6 2.624, C8 2.632, H17 2.043
C8: C7 2.632, C9 2.623, H18 2.043
C9: C4 2.639, C8 2.623, H19 2.045
C10: C3 2.848, C11 2.541, H20 2.038
C11: C1 2.773, C10 2.541, H21 2.040

Double bonds: C1=C2, C10=C11
Aromatic bonds: C4:C5, C4:C9, C5:C6, C6:C7, C7:C8, C8:C9

SMILES: C1=CC(c2ccccc2)C=C1


C1: at (-2.799, -2.973, 5.018)
C2: at (-1.625, -4.297, 3.226)
O3: at (-0.741, -3.472, 0.963)
C4: at (-1.247, -0.898, 0.329)
C5: at (0.318, 0.856, 1.790)
C6: at (1.595, 2.303, 3.002)
C7: at (3.129, 4.030, 4.508)
C8: at (-0.872, -0.716, -2.479)
C9: at (0.648, 0.933, -3.607)
C10: at (1.012, 1.147, -6.415)
C11: at (-0.530, -0.629, -7.865)
N12: at (-1.768, -2.044, -8.976)
H13: at (-3.407, -3.960, 6.693)
H14: at (-3.139, -0.968, 4.903)
H15: at (-1.253, -6.295, 3.425)
H16: at (-3.240, -0.525, 0.751)
H17: at (4.347, 5.170, 3.306)
H18: at (1.934, 5.293, 5.605)
H19: at (4.320, 2.975, 5.812)
H20: at (-1.968, -2.058, -3.570)
H21: at (1.736, 2.246, -2.476)
H22: at (2.992, 0.827, -6.896)
H23: at (0.559, 3.056, -7.047)

Bonds of each atom but hydrogen, with their lengths:
C1: C2 2.518, H13 2.037, H14 2.037
C2: C1 2.518, O3 2.566, H15 2.042
O3: C2 2.566, C4 2.699
C4: O3 2.699, C5 2.768, C8 2.839, H16 2.071
C5: C4 2.768, C6 2.279
C6: C5 2.279, C7 2.757
C7: C6 2.757, H17 2.056, H18 2.056, H19 2.057
C8: C4 2.839, C9 2.510, H20 2.048
C9: C8 2.510, C10 2.840, H21 2.046
C10: C9 2.840, C11 2.763, H22 2.063, H23 2.061
C11: C10 2.763, N12 2.184
N12: C11 2.184

Double bonds: C1=C2, C8=C9
Triple bonds: C5#C6, C11#N12

SMILES: C=CO[C@@H](C#CC)/C=C/CC#N